**Calculated conformers (gas phase, atoms numbered as in the SMILES, hydrogens last, ±0.4 kJ/mol)**

CC(=O)NC(=O)CC(=O)Br:

| conformer | shape | relative energy (kJ/mol) |
| --- | --- | --- |
| 1 | C1-C2-N4-C5 176°; C2-N4-C5-O6 179°; N4-C5-C7-C8 -67°; C5-C7-C8-O9 -9° | 0.0 |
| 2 | C1-C2-N4-C5 2°; C2-N4-C5-O6 1°; N4-C5-C7-C8 -11°; C5-C7-C8-O9 8°; hydrogen bond N4-H···O9 1.98 Å | 5.8 |
| 3 | C1-C2-N4-C5 178°; C2-N4-C5-O6 176°; N4-C5-C7-C8 -170°; C5-C7-C8-O9 -104° | 7.2 |
| 4 | C1-C2-N4-C5 0°; C2-N4-C5-O6 0°; N4-C5-C7-C8 -136°; C5-C7-C8-O9 -116° | 9.9 |

O/N=C/c1nnncc1F:

| conformer | shape | relative energy (kJ/mol) |
| --- | --- | --- |
| 1 | H11-O1-N2-C3 180°; N2-C3-C4-N5 179° | 0.0 |
| 2 | H11-O1-N2-C3 -180°; N2-C3-C4-N5 0° | 9.5 |